# Bonds broken and formed, computed (gas phase, 298.15 K, bond dissociation enthalpies in kJ/mol, machine-learned potential, ±2 kJ/mol)

C#CCP(=O)(OC)OC + ClCl → C#CCP(=O)(OC)OCCl + Cl: ΔH -122 kJ/mol
  broken: C-H in C#CCP(=O)(OC)OC 417, Cl-Cl in ClCl 242
  formed: C-Cl in C#CCP(=O)(OC)OCCl 350, H-Cl in Cl 431

CCCOP(C)(=O)OC + ClCl → COP(C)(=O)OCC(C)Cl + Cl: ΔH -128 kJ/mol
  broken: C-H in CCCOP(C)(=O)OC 416, Cl-Cl in ClCl 242
  formed: C-Cl in COP(C)(=O)OCC(C)Cl 355, H-Cl in Cl 431

COP(=O)(CBr)OC + F → COP(=O)(CF)OC + Br: ΔH 47 kJ/mol
  broken: C-Br in COP(=O)(CBr)OC 283, F-H in F 570
  formed: C-F in COP(=O)(CF)OC 441, Br-H in Br 365

COP(=O)(CCF)OC + N → CN + COP(=O)(O)CCF: ΔH -4 kJ/mol
  broken: C-O in COP(=O)(CCF)OC 378, N-H in N 449
  formed: C-N in CN 352, O-H in COP(=O)(O)CCF 479